## Vibrations, calculated (gas phase, harmonic)

### COC(=O)/C=C(/O)CCC(C)=O, C8H12O4

Frequencies (harmonic, cm-1): 18, 48, 58, 96, 110, 121, 163, 196, 213, 233, 251, 332, 366, 404, 424, 460, 522, 593, 675, 714, 748, 772, 779, 798, 864, 900, 945, 971, 996, 1043, 1074, 1085, 1174, 1186, 1197, 1218, 1223, 1262, 1314, 1354, 1386, 1391, 1412, 1449, 1462, 1473, 1478, 1486, 1486, 1496, 1510, 1713, 1753, 1757, 3037, 3048, 3054, 3060, 3077, 3119, 3140, 3160, 3168, 3174, 3216, 3596
Zero-point energy: 5.331 eV
Entropy at 298.15 K (vibrations below 60 cm^-1 counted as 60): 481.2 J/(mol K)
Rotational constants (GHz): 2.152, 0.411, 0.366

### CC(=O)NCN(C=O)Cc1ccc(N)cc1, C11H15N3O2

Frequencies (harmonic, cm-1): 30, 32, 48, 51, 54, 80, 87, 153, 184, 212, 267, 284, 296, 346, 352, 380, 406, 409, 418, 496, 498, 548, 573, 624, 631, 648, 652, 698, 758, 787, 833, 851, 859, 863, 918, 955, 968, 982, 1004, 1031, 1035, 1059, 1078, 1096, 1122, 1144, 1200, 1223, 1226, 1249, 1279, 1307, 1336, 1353, 1359, 1393, 1406, 1416, 1422, 1458, 1474, 1478, 1483, 1494, 1496, 1550, 1562, 1635, 1657, 1675, 1730, 1740, 2997, 3049, 3058, 3099, 3105, 3137, 3160, 3163, 3168, 3171, 3181, 3188, 3569, 3643, 3672
Zero-point energy: 6.991 eV
Entropy at 298.15 K (vibrations below 60 cm^-1 counted as 60): 541.6 J/(mol K)
Rotational constants (GHz): 0.895, 0.292, 0.237

### N#C[C@H]1CCC=C1c1ccc([N+](=O)[O-])cc1, C12H10N2O2

Frequencies (harmonic, cm-1): 29, 52, 58, 80, 111, 141, 178, 244, 251, 266, 297, 394, 412, 416, 469, 506, 532, 538, 631, 657, 682, 700, 716, 765, 818, 842, 848, 857, 872, 881, 915, 945, 986, 995, 996, 1012, 1033, 1065, 1078, 1128, 1135, 1184, 1207, 1210, 1258, 1286, 1315, 1321, 1328, 1347, 1357, 1363, 1385, 1441, 1488, 1504, 1538, 1582, 1645, 1650, 1675, 2284, 3036, 3069, 3078, 3097, 3136, 3198, 3202, 3205, 3236, 3236
Zero-point energy: 5.418 eV
Entropy at 298.15 K (vibrations below 60 cm^-1 counted as 60): 487.5 J/(mol K)
Rotational constants (GHz): 1.384, 0.259, 0.227

### C1N[C@H]2ONC[C@H]2CS1, C5H10N2OS

Frequencies (harmonic, cm-1): 62, 172, 195, 293, 323, 370, 404, 499, 580, 676, 694, 757, 776, 823, 867, 873, 915, 967, 970, 1010, 1028, 1055, 1086, 1095, 1134, 1166, 1198, 1245, 1259, 1275, 1295, 1309, 1341, 1355, 1377, 1387, 1455, 1469, 1470, 1497, 1517, 2986, 3011, 3064, 3069, 3091, 3106, 3121, 3126, 3416, 3522
Zero-point energy: 4.386 eV
Entropy at 298.15 K (vibrations below 60 cm^-1 counted as 60): 366.6 J/(mol K)
Rotational constants (GHz): 2.861, 1.147, 0.910

### C1N[C@H]2ONC[C@@H]2CS1, C5H10N2OS

Frequencies (harmonic, cm-1): 86, 176, 192, 314, 315, 339, 364, 469, 537, 628, 676, 710, 745, 802, 857, 883, 893, 939, 987, 1003, 1089, 1091, 1111, 1126, 1143, 1166, 1193, 1246, 1258, 1288, 1312, 1326, 1332, 1361, 1392, 1410, 1460, 1476, 1481, 1495, 1522, 2937, 3040, 3052, 3062, 3066, 3110, 3116, 3137, 3442, 3506
Zero-point energy: 4.380 eV
Entropy at 298.15 K (vibrations below 60 cm^-1 counted as 60): 366.7 J/(mol K)
Rotational constants (GHz): 2.855, 1.101, 0.842

### CS(=O)(=O)c1cocc1Cc1ccccc1, C12H12O3S

Frequencies (harmonic, cm-1): 43, 54, 66, 87, 127, 144, 199, 217, 240, 262, 309, 343, 347, 367, 410, 441, 484, 508, 560, 589, 618, 626, 658, 705, 721, 771, 776, 800, 835, 850, 863, 891, 921, 952, 975, 979, 990, 1008, 1020, 1050, 1077, 1101, 1114, 1171, 1175, 1196, 1201, 1207, 1228, 1252, 1291, 1321, 1349, 1353, 1372, 1375, 1407, 1456, 1459, 1476, 1491, 1533, 1562, 1629, 1634, 1653, 3047, 3059, 3105, 3164, 3169, 3179, 3182, 3190, 3198, 3208, 3281, 3292
Zero-point energy: 5.949 eV
Entropy at 298.15 K (vibrations below 60 cm^-1 counted as 60): 495.9 J/(mol K)
Rotational constants (GHz): 0.747, 0.414, 0.324